Calculated electron affinities of radicals (isolated molecules, 298.15 K, ±0.03 eV)

radical: anion | electron affinity (eV)
COS(=O)(=O)c1cccc(-c2ccc([NH])cc2)c1: COS(=O)(=O)c1cccc(-c2ccc([NH-])cc2)c1 | 2.294
[CH2]C(=O)c1cccc(S(=O)(=O)OC)c1: [CH2-]C(=O)c1cccc(S(=O)(=O)OC)c1 | 2.439